Conformers of COB(O)[C@H]1[C@@](C)(S)[C@@]1(N/C=C/NC(C)=O)[N+](=O)[O-], computed (gas phase, atoms numbered as in the SMILES, hydrogens last, ±0.4 kJ/mol):

conformer	shape	relative energy (kJ/mol)
1	C1-O2-B3-O4 8°; O2-B3-O4-H23 178°; O2-B3-C5-C6 22°; C5-C6-S8-H28 161°; C6-C9-N10-C11 -143°; hydrogen bond O4-H···O16 1.89 Å	0.0
2	C1-O2-B3-O4 -8°; O2-B3-O4-H23 179°; O2-B3-C5-C6 -153°; C5-C6-S8-H28 42°; C6-C9-N10-C11 -146°	8.2
3	C1-O2-B3-O4 2°; O2-B3-O4-H23 -176°; O2-B3-C5-C6 77°; C5-C6-S8-H28 138°; C6-C9-N10-C11 79°; hydrogen bond O4-H···O19 1.87 Å	22.3
4	C1-O2-B3-O4 -11°; O2-B3-O4-H23 9°; O2-B3-C5-C6 -152°; C5-C6-S8-H28 -4°; C6-C9-N10-C11 -145°	25.2